# Electron affinities of radicals (computed, gas phase, 298.15 K, from a machine-learned potential, ±0.6 kcal/mol)

| radical | anion | electron affinity (kcal/mol) |
| --- | --- | --- |
| N#Cc1ccc(C(=O)C(=O)[CH]CO)cc1 | N#Cc1ccc(C(=O)C(=O)[CH-]CO)cc1 | 71.2 |